Calculated heats of reaction (gas phase, 298.15 K, ±2 to 6 kJ/mol)

{"reaction": "Nc1ccc(CCCO)cc1 + O[N+](=O)[O-] ⇌ Nc1ccc(CCCO)c([N+](=O)[O-])c1 + O", "type": "nitration of the aromatic ring with nitric acid", "reaction_enthalpy_kj_per_mol": -122, "delta_g_kj_per_mol": -115}
{"reaction": "Nc1ccc(CCCO)cc1 + O[N+](=O)[O-] ⇌ Nc1ccc(CCCO)cc1[N+](=O)[O-] + O", "type": "nitration of the aromatic ring with nitric acid", "reaction_enthalpy_kj_per_mol": -135, "delta_g_kj_per_mol": -127}
{"reaction": "Nc1ccc(CCCO)cc1 + ClCl ⇌ Nc1ccc(CC(Cl)CO)cc1 + Cl", "type": "chlorination of a saturated carbon", "reaction_enthalpy_kj_per_mol": -139, "delta_g_kj_per_mol": -135}
{"reaction": "Nc1ccc(CCCO)cc1 + C ⇌ CCCO + Cc1ccc(N)cc1", "type": "exchange of groups with methane", "reaction_enthalpy_kj_per_mol": 15, "delta_g_kj_per_mol": 3}
{"reaction": "Nc1ccc(CCCO)cc1 + ClCl ⇌ Nc1ccc(CCCO)cc1Cl + Cl", "type": "chlorination of the aromatic ring", "reaction_enthalpy_kj_per_mol": -129, "delta_g_kj_per_mol": -126}
{"reaction": "Nc1ccc(CCCO)cc1 + ClCl ⇌ Nc1ccc(CCCO)c(Cl)c1 + Cl", "type": "chlorination of the aromatic ring", "reaction_enthalpy_kj_per_mol": -128, "delta_g_kj_per_mol": -123}
{"reaction": "Nc1ccc(CCCO)cc1 + C ⇌ CCCc1ccc(N)cc1 + CO", "type": "exchange of groups with methane", "reaction_enthalpy_kj_per_mol": 26, "delta_g_kj_per_mol": 17}
{"reaction": "Nc1ccc(CCCO)cc1 ⇌ C=CCc1ccc(N)cc1 + O", "type": "loss of water", "reaction_enthalpy_kj_per_mol": 37, "delta_g_kj_per_mol": -9}
{"reaction": "CC(C)(C)c1nc(C(O)c2ccncc2)cc2[nH]nc(C=NO)c12 ⇌ CC(C)(C)c1nc(C(=O)c2ccncc2)cc2[nH]nc(C=NO)c12 + [H][H]", "type": "loss of hydrogen from the alcohol", "reaction_enthalpy_kj_per_mol": 69, "delta_g_kj_per_mol": 32}
{"reaction": "CC(C)(C)c1nc(C(O)c2ccncc2)cc2[nH]nc(C=NO)c12 + C ⇌ CC(C)C + Cc1nc(C(O)c2ccncc2)cc2[nH]nc(C=NO)c12", "type": "exchange of groups with methane", "reaction_enthalpy_kj_per_mol": -9, "delta_g_kj_per_mol": -23}
{"reaction": "CC(C)(C)c1nc(C(O)c2ccncc2)cc2[nH]nc(C=NO)c12 + [H][H] ⇌ CC(C)(C)c1nc(C(O)c2ccncc2)cc2[nH]nc(CNO)c12", "type": "hydrogenation of the C=N bond", "reaction_enthalpy_kj_per_mol": -64, "delta_g_kj_per_mol": -30}
{"reaction": "CC(C)(C)c1nc(C(O)c2ccncc2)cc2[nH]nc(C=NO)c12 + ClCl ⇌ CC(C)(CCl)c1nc(C(O)c2ccncc2)cc2[nH]nc(C=NO)c12 + Cl", "type": "chlorination of a saturated carbon", "reaction_enthalpy_kj_per_mol": -123, "delta_g_kj_per_mol": -121}
{"reaction": "CC(C)(C)c1nc(C(O)c2ccncc2)cc2[nH]nc(C=NO)c12 + ClCl ⇌ CC(C)(C)c1nc(C(O)c2ccncc2)c(Cl)c2[nH]nc(C=NO)c12 + Cl", "type": "chlorination of the aromatic ring", "reaction_enthalpy_kj_per_mol": -117, "delta_g_kj_per_mol": -114}
{"reaction": "CC(C)(C)c1nc(C(O)c2ccncc2)cc2[nH]nc(C=NO)c12 + O[N+](=O)[O-] ⇌ CC(C)(C)c1nc(C(O)c2ccncc2[N+](=O)[O-])cc2[nH]nc(C=NO)c12 + O", "type": "nitration of the aromatic ring with nitric acid", "reaction_enthalpy_kj_per_mol": -107, "delta_g_kj_per_mol": -98}
{"reaction": "CC(C)(C)c1nc(C(O)c2ccncc2)cc2[nH]nc(C=NO)c12 + ClCl ⇌ CC(C)(C)c1nc(C(O)(Cl)c2ccncc2)cc2[nH]nc(C=NO)c12 + Cl", "type": "chlorination of a saturated carbon", "reaction_enthalpy_kj_per_mol": -136, "delta_g_kj_per_mol": -132}
{"reaction": "CCCC(Br)Cc1ccccc1 + N ⇌ CCCC(N)Cc1ccccc1 + Br", "type": "exchange of bromine for amino", "reaction_enthalpy_kj_per_mol": 21, "delta_g_kj_per_mol": 23}
{"reaction": "CCCC(Br)Cc1ccccc1 + ClCl ⇌ CCCC(Br)Cc1cccc(Cl)c1 + Cl", "type": "chlorination of the aromatic ring", "reaction_enthalpy_kj_per_mol": -123, "delta_g_kj_per_mol": -120}
{"reaction": "CCCC(Br)Cc1ccccc1 + Cl ⇌ CCCC(Cl)Cc1ccccc1 + Br", "type": "exchange of bromine for chlorine", "reaction_enthalpy_kj_per_mol": 9, "delta_g_kj_per_mol": 10}
{"reaction": "CCCC(Br)Cc1ccccc1 + C ⇌ CC + CCC(Br)Cc1ccccc1", "type": "exchange of groups with methane", "reaction_enthalpy_kj_per_mol": 12, "delta_g_kj_per_mol": 8}
{"reaction": "CCCC(Br)Cc1ccccc1 + C ⇌ CC(Br)Cc1ccccc1 + CCC", "type": "exchange of groups with methane", "reaction_enthalpy_kj_per_mol": 13, "delta_g_kj_per_mol": 5}
{"reaction": "CCCC(Br)Cc1ccccc1 + ClCl ⇌ CCCC(Br)Cc1ccc(Cl)cc1 + Cl", "type": "chlorination of the aromatic ring", "reaction_enthalpy_kj_per_mol": -122, "delta_g_kj_per_mol": -118}
{"reaction": "CCCC(Br)Cc1ccccc1 + O[N+](=O)[O-] ⇌ CCCC(Br)Cc1ccc([N+](=O)[O-])cc1 + O", "type": "nitration of the aromatic ring with nitric acid", "reaction_enthalpy_kj_per_mol": -126, "delta_g_kj_per_mol": -118}
{"reaction": "CCCC(Br)Cc1ccccc1 + O[N+](=O)[O-] ⇌ CCCC(Br)Cc1ccccc1[N+](=O)[O-] + O", "type": "nitration of the aromatic ring with nitric acid", "reaction_enthalpy_kj_per_mol": -118, "delta_g_kj_per_mol": -108}
{"reaction": "CSC=CCC#N + Br ⇌ CSCC(Br)CC#N", "type": "addition of hydrogen bromide to the C=C bond", "reaction_enthalpy_kj_per_mol": -67, "delta_g_kj_per_mol": -21}
{"reaction": "CSC=CCC#N + ClCl ⇌ CSC=CC(Cl)C#N + Cl", "type": "chlorination of a saturated carbon", "reaction_enthalpy_kj_per_mol": -98, "delta_g_kj_per_mol": -97}
{"reaction": "CSC=CCC#N + Cl ⇌ CSC(Cl)CCC#N", "type": "addition of hydrogen chloride to the C=C bond", "reaction_enthalpy_kj_per_mol": -62, "delta_g_kj_per_mol": -15}
{"reaction": "CSC=CCC#N + O ⇌ CSC(O)CCC#N", "type": "addition of water to the C=C bond", "reaction_enthalpy_kj_per_mol": -51, "delta_g_kj_per_mol": -1}
{"reaction": "CSC=CCC#N + C=CC=C ⇌ CSC1CC=CCC1CC#N", "type": "Diels-Alder reaction with 1,3-butadiene", "reaction_enthalpy_kj_per_mol": -170, "delta_g_kj_per_mol": -106}
{"reaction": "CSC=CCC#N + C ⇌ CC#N + CC=CSC", "type": "exchange of groups with methane", "reaction_enthalpy_kj_per_mol": 3, "delta_g_kj_per_mol": -4}
{"reaction": "CSC=CCC#N + ClCl ⇌ N#CCC=CSCCl + Cl", "type": "chlorination of a saturated carbon", "reaction_enthalpy_kj_per_mol": -111, "delta_g_kj_per_mol": -107}
{"reaction": "COCNC(=O)C(C=O)C[N+](=O)[O-] + 3 [H][H] ⇌ COCNC(=O)C(C=O)CN + 2 O", "type": "reduction of the nitro group with hydrogen", "reaction_enthalpy_kj_per_mol": -441, "delta_g_kj_per_mol": -427}
{"reaction": "COCNC(=O)C(C=O)C[N+](=O)[O-] + ClCl ⇌ COCNC(=O)C(Cl)(C=O)C[N+](=O)[O-] + Cl", "type": "chlorination of a saturated carbon", "reaction_enthalpy_kj_per_mol": -110, "delta_g_kj_per_mol": -106}
{"reaction": "COCNC(=O)C(C=O)C[N+](=O)[O-] + OO ⇌ COCNC(=O)C(C[N+](=O)[O-])C(=O)O + O", "type": "oxidation of the C(=O)-H group with hydrogen peroxide", "reaction_enthalpy_kj_per_mol": -368, "delta_g_kj_per_mol": -360}
{"reaction": "COCNC(=O)C(C=O)C[N+](=O)[O-] + ClCl ⇌ O=CC(C[N+](=O)[O-])C(=O)NCOCCl + Cl", "type": "chlorination of a saturated carbon", "reaction_enthalpy_kj_per_mol": -133, "delta_g_kj_per_mol": -128}
{"reaction": "COCNC(=O)C(C=O)C[N+](=O)[O-] + O ⇌ COCN + O=CC(C[N+](=O)[O-])C(=O)O", "type": "hydrolysis of the C(=O)-N bond", "reaction_enthalpy_kj_per_mol": 24, "delta_g_kj_per_mol": 17}
{"reaction": "COCNC(=O)C(C=O)C[N+](=O)[O-] + CN ⇌ CN=CC(C[N+](=O)[O-])C(=O)NCOC + O", "type": "imine formation with methylamine", "reaction_enthalpy_kj_per_mol": -29, "delta_g_kj_per_mol": -23}
{"reaction": "COCNC(=O)C(C=O)C[N+](=O)[O-] + C#N ⇌ COCNC(=O)C(C[N+](=O)[O-])C(O)C#N", "type": "addition of hydrogen cyanide to the carbonyl group", "reaction_enthalpy_kj_per_mol": -61, "delta_g_kj_per_mol": -12}
{"reaction": "COCNC(=O)C(C=O)C[N+](=O)[O-] + C ⇌ CC[N+](=O)[O-] + COCNC(=O)CC=O", "type": "exchange of groups with methane", "reaction_enthalpy_kj_per_mol": 8, "delta_g_kj_per_mol": -4}
{"reaction": "CN(C(=O)Nc1c[nH]cn1)c1nsnc1NC1CCCCCC1 + O ⇌ CN(C(=O)O)c1nsnc1NC1CCCCCC1 + Nc1c[nH]cn1", "type": "hydrolysis of the C(=O)-N bond", "reaction_enthalpy_kj_per_mol": 17, "delta_g_kj_per_mol": 9}
{"reaction": "CN(C(=O)Nc1c[nH]cn1)c1nsnc1NC1CCCCCC1 + ClCl ⇌ CN(C(=O)Nc1c[nH]c(Cl)n1)c1nsnc1NC1CCCCCC1 + Cl", "type": "chlorination of the aromatic ring", "reaction_enthalpy_kj_per_mol": -114, "delta_g_kj_per_mol": -108}
{"reaction": "CN(C(=O)Nc1c[nH]cn1)c1nsnc1NC1CCCCCC1 + ClCl ⇌ O=C(Nc1c[nH]cn1)N(CCl)c1nsnc1NC1CCCCCC1 + Cl", "type": "chlorination of a saturated carbon", "reaction_enthalpy_kj_per_mol": -118, "delta_g_kj_per_mol": -109}
{"reaction": "CN(C(=O)Nc1c[nH]cn1)c1nsnc1NC1CCCCCC1 + O[N+](=O)[O-] ⇌ CN(C(=O)Nc1c[nH]c([N+](=O)[O-])n1)c1nsnc1NC1CCCCCC1 + O", "type": "nitration of the aromatic ring with nitric acid", "reaction_enthalpy_kj_per_mol": -111, "delta_g_kj_per_mol": -101}
{"reaction": "CN(C(=O)Nc1c[nH]cn1)c1nsnc1NC1CCCCCC1 + O ⇌ CNc1nsnc1NC1CCCCCC1 + O=C(O)Nc1c[nH]cn1", "type": "hydrolysis of the C(=O)-N bond", "reaction_enthalpy_kj_per_mol": -3, "delta_g_kj_per_mol": -12}
{"reaction": "CN(C(=O)Nc1c[nH]cn1)c1nsnc1NC1CCCCCC1 + ClCl ⇌ CN(C(=O)Nc1c[nH]cn1)c1nsnc1NC1(Cl)CCCCCC1 + Cl", "type": "chlorination of a saturated carbon", "reaction_enthalpy_kj_per_mol": -128, "delta_g_kj_per_mol": -120}
{"reaction": "CN(C(=O)Nc1c[nH]cn1)c1nsnc1NC1CCCCCC1 + ClCl ⇌ CN(C(=O)Nc1nc[nH]c1Cl)c1nsnc1NC1CCCCCC1 + Cl", "type": "chlorination of the aromatic ring", "reaction_enthalpy_kj_per_mol": -99, "delta_g_kj_per_mol": -92}
{"reaction": "CN(C(=O)Nc1c[nH]cn1)c1nsnc1NC1CCCCCC1 + O[N+](=O)[O-] ⇌ CN(C(=O)Nc1nc[nH]c1[N+](=O)[O-])c1nsnc1NC1CCCCCC1 + O", "type": "nitration of the aromatic ring with nitric acid", "reaction_enthalpy_kj_per_mol": -105, "delta_g_kj_per_mol": -92}
{"reaction": "CNC[Si](C)(C)C(NC)(OC)c1noc(F)n1 + ClCl ⇌ CNC[Si](C)(C)C(NC)(OCCl)c1noc(F)n1 + Cl", "type": "chlorination of a saturated carbon", "reaction_enthalpy_kj_per_mol": -130, "delta_g_kj_per_mol": -128}
{"reaction": "CNC[Si](C)(C)C(NC)(OC)c1noc(F)n1 + C ⇌ CNC[Si](C)(C)C(NC)OC + Cc1noc(F)n1", "type": "exchange of groups with methane", "reaction_enthalpy_kj_per_mol": 5, "delta_g_kj_per_mol": -13}
{"reaction": "CNC[Si](C)(C)C(NC)(OC)c1noc(F)n1 + ClCl ⇌ CNC(OC)(c1noc(F)n1)[Si](C)(C)CNCCl + Cl", "type": "chlorination of a saturated carbon", "reaction_enthalpy_kj_per_mol": -140, "delta_g_kj_per_mol": -139}
{"reaction": "Cc1cccc(C(=O)OCS(C)(=O)=O)c1 + ClCl ⇌ Cc1cc(Cl)cc(C(=O)OCS(C)(=O)=O)c1 + Cl", "type": "chlorination of the aromatic ring", "reaction_enthalpy_kj_per_mol": -120, "delta_g_kj_per_mol": -117}
{"reaction": "Cc1cccc(C(=O)OCS(C)(=O)=O)c1 + ClCl ⇌ Cc1ccc(Cl)c(C(=O)OCS(C)(=O)=O)c1 + Cl", "type": "chlorination of the aromatic ring", "reaction_enthalpy_kj_per_mol": -102, "delta_g_kj_per_mol": -99}
{"reaction": "Cc1cccc(C(=O)OCS(C)(=O)=O)c1 + ClCl ⇌ CS(=O)(=O)COC(=O)c1cccc(CCl)c1 + Cl", "type": "chlorination of a saturated carbon", "reaction_enthalpy_kj_per_mol": -111, "delta_g_kj_per_mol": -105}
{"reaction": "Cc1cccc(C(=O)OCS(C)(=O)=O)c1 + O ⇌ CS(=O)(=O)CO + Cc1cccc(C(=O)O)c1", "type": "hydrolysis of the C(=O)-O bond", "reaction_enthalpy_kj_per_mol": 0, "delta_g_kj_per_mol": -9}
{"reaction": "Cc1cccc(C(=O)OCS(C)(=O)=O)c1 + ClCl ⇌ Cc1cccc(C(=O)OCS(=O)(=O)CCl)c1 + Cl", "type": "chlorination of a saturated carbon", "reaction_enthalpy_kj_per_mol": -95, "delta_g_kj_per_mol": -90}
{"reaction": "Cc1cccc(C(=O)OCS(C)(=O)=O)c1 + O[N+](=O)[O-] ⇌ Cc1cccc(C(=O)OCS(C)(=O)=O)c1[N+](=O)[O-] + O", "type": "nitration of the aromatic ring with nitric acid", "reaction_enthalpy_kj_per_mol": -99, "delta_g_kj_per_mol": -90}
{"reaction": "Cc1cccc(C(=O)OCS(C)(=O)=O)c1 + O[N+](=O)[O-] ⇌ Cc1cc(C(=O)OCS(C)(=O)=O)cc([N+](=O)[O-])c1 + O", "type": "nitration of the aromatic ring with nitric acid", "reaction_enthalpy_kj_per_mol": -121, "delta_g_kj_per_mol": -114}
{"reaction": "Cc1cccc(C(=O)OCS(C)(=O)=O)c1 + C ⇌ CS(=O)(=O)COC=O + Cc1cccc(C)c1", "type": "exchange of groups with methane", "reaction_enthalpy_kj_per_mol": 49, "delta_g_kj_per_mol": 35}